Calculated positions (Å), relaxed positions (Å), forces (eV/Å, ±0.009) and work on the way back, half of force times distance (eV), a distorted molecule. Atoms in the order of the SMILES, hydrogens last

## CC(=O)OCOCOCC(F)F

atom x y z x0 y0 z0 Fx Fy Fz work
C1 1.195 3.687 2.231 1.134 3.577 2.155 3.485 -4.984 -5.343 0.371
C2 0.513 2.516 1.428 0.403 2.512 1.401 -5.095 -0.511 -0.842 0.293
O3 -0.665 2.103 1.658 -0.666 2.048 1.699 3.363 1.082 0.369 -0.024
O4 1.092 2.076 0.290 1.107 2.118 0.316 1.483 0.458 0.894 0.032
C5 0.539 0.918 -0.483 0.528 1.062 -0.441 -0.142 5.844 -2.363 0.372
O6 0.712 -0.188 0.140 0.761 -0.164 0.182 3.361 -1.524 0.533 0.075
C7 -0.380 -0.854 0.463 -0.403 -0.853 0.574 -3.921 0.867 5.211 0.335
O8 -1.045 -1.353 -0.599 -1.059 -1.438 -0.513 -0.171 -1.540 -1.105 0.019
C9 -0.295 -2.436 -1.118 -0.317 -2.482 -1.103 2.255 -0.701 0.292 -0.006
C10 -1.088 -3.050 -2.203 -1.159 -3.054 -2.210 -1.675 -1.837 -2.653 0.072
F11 -0.376 -4.034 -2.955 -0.404 -3.930 -2.923 -0.111 2.293 0.902 0.135
F12 -2.122 -3.865 -1.751 -2.207 -3.745 -1.704 0.573 1.457 0.393 0.072
H13 0.591 3.986 2.921 0.511 3.939 2.965 -3.479 1.309 4.452 0.206
H14 2.090 3.067 2.564 2.056 3.160 2.553 -0.490 1.949 -0.054 0.099
H15 1.314 4.497 1.521 1.401 4.391 1.485 0.928 -0.086 -0.048 0.046
H16 -0.519 1.226 -0.688 -0.538 1.240 -0.574 0.772 -0.712 0.080 -0.008
H17 1.202 1.046 -1.390 1.059 1.092 -1.387 -0.924 -0.451 0.879 0.057
H18 -0.026 -1.597 1.204 -0.061 -1.615 1.275 -0.472 -0.144 -0.565 -0.011
H19 -1.148 -0.127 1.070 -1.116 -0.175 1.034 1.662 -1.642 -1.610 0.095
H20 0.758 -2.090 -1.475 0.620 -2.117 -1.525 -1.879 -0.507 0.186 0.132
H21 -0.076 -3.239 -0.359 -0.101 -3.273 -0.378 -0.417 0.841 -0.375 -0.006
H22 -1.561 -2.247 -2.882 -1.549 -2.294 -2.885 0.893 -1.460 0.767 0.039

Sum of the work: 2.396 eV. Energy above the relaxed shape: 2.368 eV